Bond dissociation enthalpies (calculated, gas phase, 298.15 K, machine-learned potential, ±0.5 kcal/mol)

COC(C)=NC[SiH3]

bond: radicals formed | bond dissociation enthalpy (kcal/mol)
- C-H: [CH2]OC(C)=NC[SiH3] + [H] | 98.9
- C-O: C[O] + C[C]=NC[SiH3] | 96.2
- C-C: CO[C]=NC[SiH3] + [CH3] | 95.5
- C-H: [CH2]C(=NC[SiH3])OC + [H] | 95.1
- Si-H: COC(C)=NC[SiH2] + [H] | 92.3
- C-H: COC(C)=N[CH][SiH3] + [H] | 87.1
- C-N: COC(C)=[N] + [CH2][SiH3] | 75.9
- C-Si: [CH2]N=C(C)OC + [SiH3] | 73.7
- C-O: [CH3] + CC([O])=NC[SiH3] | 68.3

COC(C)=NC[Si](C)(C)C

- C-H: [CH2][Si](C)(C)CN=C(C)OC + [H] | 101.1
- C-H: [CH2]OC(C)=NC[Si](C)(C)C + [H] | 98.6
- C-O: C[O] + C[C]=NC[Si](C)(C)C | 95.9
- C-C: CO[C]=NC[Si](C)(C)C + [CH3] | 95.2
- C-H: [CH2]C(=NC[Si](C)(C)C)OC + [H] | 94.7
- C-Si: COC(C)=NC[Si](C)C + [CH3] | 92.6
- C-H: COC(C)=N[CH][Si](C)(C)C + [H] | 87.3
- C-Si: [CH2]N=C(C)OC + C[Si](C)C | 78.7
- C-N: COC(C)=[N] + [CH2][Si](C)(C)C | 76.7
- C-O: [CH3] + CC([O])=NC[Si](C)(C)C | 66.3

COC(C)=NCc1ccc(C(F)(F)F)cc1

- C-F: COC(C)=NCc1ccc([C](F)F)cc1 + [F] | 120.0
- C-H: COC(C)=NCc1c[c]c(C(F)(F)F)cc1 + [H] | 113.9
- C-H: COC(C)=NCc1[c]cc(C(F)(F)F)cc1 + [H] | 112.8
- C-C: COC(C)=NCc1cc[c]cc1 + F[C](F)F | 111.5
- C-H: [CH2]OC(C)=NCc1ccc(C(F)(F)F)cc1 + [H] | 99.4
- C-O: C[O] + C[C]=NCc1ccc(C(F)(F)F)cc1 | 97.0
- C-H: [CH2]C(=NCc1ccc(C(F)(F)F)cc1)OC + [H] | 95.8
- C-C: CO[C]=NCc1ccc(C(F)(F)F)cc1 + [CH3] | 95.7
- C-C: [CH2]N=C(C)OC + FC(F)(F)c1cc[c]cc1 | 92.5
- C-H: COC(C)=N[CH]c1ccc(C(F)(F)F)cc1 + [H] | 77.3
- C-O: [CH3] + CC([O])=NCc1ccc(C(F)(F)F)cc1 | 72.9
- C-N: COC(C)=[N] + [CH2]c1ccc(C(F)(F)F)cc1 | 68.0

COC(C)=NCc1ccc(C)cc1

- C-H: COC(C)=NCc1[c]cc(C)cc1 + [H] | 112.2
- C-H: COC(C)=NCc1c[c]c(C)cc1 + [H] | 112.2
- C-C: COC(C)=NCc1cc[c]cc1 + [CH3] | 103.2
- C-H: [CH2]OC(C)=NCc1ccc(C)cc1 + [H] | 98.9
- C-O: C[O] + C[C]=NCc1ccc(C)cc1 | 96.4
- C-H: [CH2]C(=NCc1ccc(C)cc1)OC + [H] | 95.9
- C-C: CO[C]=NCc1ccc(C)cc1 + [CH3] | 95.2
- C-C: [CH2]N=C(C)OC + Cc1cc[c]cc1 | 91.5
- C-H: [CH2]c1ccc(CN=C(C)OC)cc1 + [H] | 89.3
- C-H: COC(C)=N[CH]c1ccc(C)cc1 + [H] | 81.2
- C-O: [CH3] + CC([O])=NCc1ccc(C)cc1 | 71.8
- C-N: COC(C)=[N] + [CH2]c1ccc(C)cc1 | 67.1

COC(C)=NCc1ccc(OC)cc1

- C-H: COC(C)=NCc1c[c]c(OC)cc1 + [H] | 112.4
- C-H: COC(C)=NCc1[c]cc(OC)cc1 + [H] | 112.2
- C-O: COC(C)=NCc1cc[c]cc1 + C[O] | 101.7
- C-H: [CH2]OC(C)=NCc1ccc(OC)cc1 + [H] | 98.9
- C-H: [CH2]Oc1ccc(CN=C(C)OC)cc1 + [H] | 97.4
- C-O: C[O] + C[C]=NCc1ccc(OC)cc1 | 96.2
- C-H: [CH2]C(=NCc1ccc(OC)cc1)OC + [H] | 95.9
- C-C: CO[C]=NCc1ccc(OC)cc1 + [CH3] | 95.1
- C-C: [CH2]N=C(C)OC + COc1cc[c]cc1 | 92.1
- C-H: COC(C)=N[CH]c1ccc(OC)cc1 + [H] | 77.2
- C-O: [CH3] + COc1ccc(CN=C(C)[O])cc1 | 71.6
- C-N: COC(C)=[N] + [CH2]c1ccc(OC)cc1 | 66.9
- C-O: COC(C)=NCc1ccc([O])cc1 + [CH3] | 63.1

COC(C)=NCc1ccccc1

- C-H: COC(C)=NCc1cc[c]cc1 + [H] | 112.8
- C-H: COC(C)=NCc1[c]cccc1 + [H] | 112.4
- C-H: COC(C)=NCc1c[c]ccc1 + [H] | 112.3
- C-H: [CH2]OC(C)=NCc1ccccc1 + [H] | 98.9
- C-O: C[O] + C[C]=NCc1ccccc1 | 96.4
- C-H: [CH2]C(=NCc1ccccc1)OC + [H] | 95.9
- C-C: CO[C]=NCc1ccccc1 + [CH3] | 95.1
- C-C: [CH2]N=C(C)OC + [c]1ccccc1 | 91.2
- C-H: COC(C)=N[CH]c1ccccc1 + [H] | 77.3
- C-O: [CH3] + CC([O])=NCc1ccccc1 | 71.9
- C-N: COC(C)=[N] + [CH2]c1ccccc1 | 67.3

COC(C)=NCc1ccco1

- C-H: COC(C)=NCc1[c]cco1 + [H] | 120.0
- C-H: COC(C)=NCc1c[c]co1 + [H] | 119.7
- C-H: COC(C)=NCc1cc[c]o1 + [H] | 119.7
- C-C: [CH2]N=C(C)OC + [c]1ccco1 | 100.3
- C-H: [CH2]OC(C)=NCc1ccco1 + [H] | 99.1
- C-O: C[O] + C[C]=NCc1ccco1 | 96.9
- C-H: [CH2]C(=NCc1ccco1)OC + [H] | 95.9
- C-C: CO[C]=NCc1ccco1 + [CH3] | 95.6
- C-H: COC(C)=N[CH]c1ccco1 + [H] | 76.6
- C-O: [CH3] + CC([O])=NCc1ccco1 | 73.1
- C-N: COC(C)=[N] + [CH2]c1ccco1 | 63.9

COC(C)=NCc1ccncc1

- C-H: COC(C)=NCc1[c]cncc1 + [H] | 112.7
- C-H: COC(C)=NCc1c[c]ncc1 + [H] | 107.3
- C-H: [CH2]OC(C)=NCc1ccncc1 + [H] | 99.4
- C-O: C[O] + C[C]=NCc1ccncc1 | 96.9
- C-H: [CH2]C(=NCc1ccncc1)OC + [H] | 95.7
- C-C: CO[C]=NCc1ccncc1 + [CH3] | 95.6
- C-C: [CH2]N=C(C)OC + [c]1ccncc1 | 91.7
- C-H: COC(C)=N[CH]c1ccncc1 + [H] | 77.9
- C-O: [CH3] + CC([O])=NCc1ccncc1 | 72.6
- C-N: COC(C)=[N] + [CH2]c1ccncc1 | 68.8